## Calculated proton affinities of NCC(NC(=O)c1ccccc1)c1ccccc1 (gas phase, 298.15 K, ±0.7 kcal/mol)

| ion formed | atom | proton affinity (kcal/mol) |
| --- | --- | --- |
| [NH3+]CC(NC(=O)c1ccccc1)c1ccccc1 | N | 236.9 |
| NCC(NC(=[OH+])c1ccccc1)c1ccccc1 | O | 226.4 |